**Bond strengths (calculated, gas phase, 298.15 K, ±2 kJ/mol)**

COCNC(=O)CC(F)(F)F:

bond: radicals formed, bond dissociation enthalpy (kJ/mol)
- C-O: methyl radical ([CH3]) + [O]CNC(=O)CC(F)(F)F, 355.6
- C-O: methoxy radical (C[O]) + [CH2]NC(=O)CC(F)(F)F, 346.9
- C-N: [CH2]OC + [NH]C(=O)CC(F)(F)F, 409.7
- C-N: COC[NH] + O=[C]CC(F)(F)F, 413.1
- C-C: COCN[C]=O + [CH2]C(F)(F)F, 368.3
- C-C: [CH2]C(=O)NCOC + F[C](F)F, 397.5
- C-F: COCNC(=O)C[C](F)F + fluorine atom ([F]), 530.1
- C-H: [CH2]OCNC(=O)CC(F)(F)F + hydrogen atom ([H]), 406.2
- C-H: CO[CH]NC(=O)CC(F)(F)F + hydrogen atom ([H]), 397.2
- N-H: COC[N]C(=O)CC(F)(F)F + hydrogen atom ([H]), 460.3
- C-H: COCNC(=O)[CH]C(F)(F)F + hydrogen atom ([H]), 420.3

C#Cc1ncc(CN)cn1:

- C-C: [C]#C + NCc1cn[c]nc1, 557.2
- C-C: C#Cc1nc[c]cn1 + [CH2]N, 408.4
- C-N: C#Cc1ncc([CH2])cn1 + amino radical ([NH2]), 304.2
- C-H: [C]#Cc1ncc(CN)cn1 + hydrogen atom ([H]), 559.8
- C-H: C#Cc1n[c]c(CN)cn1 + hydrogen atom ([H]), 444.3
- C-H: C#Cc1ncc([CH]N)cn1 + hydrogen atom ([H]), 329.2
- N-H: C#Cc1ncc(C[NH])cn1 + hydrogen atom ([H]), 420.7